# Calculated isomers (gas phase, 298.15 K)

## C9H17NS (±0.9 kJ/mol)

isomer,relative enthalpy (kJ/mol)
C=C[C@H](CN)S/C=C/C(C)C,0
C=C[C@H](CN)S/C=C\C(C)C,1

## C8H12O3S (±2 kJ/mol)

isomer,relative enthalpy (kJ/mol)
C[S@](=O)[C@H]1C=CCC[C@@H]1C(=O)O,0
C[S@](=O)C1=CCC[C@@H]1CC(=O)O,10
CC(=O)[C@H]1CCC=C1S(C)(=O)=O,35
CS(=O)(=O)[C@H]1C=CCC[C@@H]1C=O,45
CC(=O)OC1=CCC[C@H]1[S@@](C)=O,46
COC(=O)[C@H]1CCC=C1[S@@](C)=O,66

## C8H13NO3 (±0.9 kJ/mol)

isomer,relative enthalpy (kJ/mol)
CN(/C=C/[C@H]1CO1)CCC(=O)O,0
CN(/C=C\[C@H]1CO1)CCC(=O)O,19

## C8H10O4 (±0.9 kJ/mol)

isomer,relative enthalpy (kJ/mol)
CC(=O)O[C@H](C=O)/C=C/[C@@H]1CO1,0
CC(=O)O[C@H](C=O)/C=C/[C@H]1CO1,0
CC(=O)O[C@H](C=O)/C=C\[C@H]1CO1,5
CC(=O)O[C@H](C=O)/C=C\[C@@H]1CO1,6

## C8H12O3 (±0.9 kJ/mol)

isomer,relative enthalpy (kJ/mol)
C=CC[C@H](OC(C)=O)[C@H]1CO1,0
C=CC[C@H](OC(C)=O)[C@@H]1CO1,2

## C10H12N4O2S (±1.1 kJ/mol)

isomer,relative enthalpy (kJ/mol)
CC(C)c1nc(/C=C/C#N)nc(S(C)(=O)=O)n1,0
CC(C)c1nc(/C=C\C#N)nc(S(C)(=O)=O)n1,2

## C5H9NO2S (±1.7 kJ/mol)

isomer,relative enthalpy (kJ/mol)
CSC(=O)CNC(C)=O,0
CCOC(=S)CC(N)=O,35
CC(=O)NCOC(C)=S,36
COC(=S)CNC(C)=O,59
CC(=O)CSC(=O)CN,61
CC(=O)OC/C=N/CS,105
NCC(=S)OC[C@H]1CO1,243
CSC/C=C/C[N+](=O)[O-],374

## C15H15N3O2S (±1.3 kJ/mol)

isomer,relative enthalpy (kJ/mol)
CO/N=C(\O)c1csc(C#Cc2cccnc2C(C)C)n1,0
CO/N=C(/O)c1csc(C#Cc2cccnc2C(C)C)n1,9